# Calculated vibrations (gas phase, harmonic)

## CC(=O)C[C@@H](Br)OC(F)(F)F, C5H6BrF3O2

Harmonic vibrations (cm^-1): 21, 40, 62, 86, 126, 134, 184, 223, 253, 305, 435, 440, 469, 486, 571, 607, 630, 698, 724, 821, 850, 910, 972, 1030, 1093, 1140, 1176, 1217, 1226, 1251, 1274, 1312, 1363, 1400, 1428, 1454, 1473, 1486, 1783, 3043, 3064, 3112, 3116, 3156, 3166
Zero-point energy: 71.2 kcal/mol
Entropy at 298.15 K (vibrations below 60 cm^-1 counted as 60): 462.0 J/(mol K)
Rotational constants (GHz): 0.783, 0.659, 0.401

## CS(=O)(=O)[C@@H](N[C@@H]1CCSCS1)[C@H]1[C@H](F)[C@H]2CC[C@H]21, C12H20FNO2S3

Harmonic vibrations (cm^-1): 22, 40, 47, 57, 59, 72, 111, 131, 154, 183, 199, 207, 209, 232, 257, 264, 299, 313, 320, 348, 361, 380, 390, 402, 457, 490, 507, 550, 596, 646, 664, 691, 705, 714, 732, 759, 776, 782, 813, 817, 829, 853, 892, 918, 957, 961, 973, 981, 990, 1008, 1019, 1044, 1073, 1079, 1091, 1101, 1112, 1137, 1148, 1152, 1168, 1179, 1200, 1207, 1216, 1223, 1229, 1243, 1247, 1264, 1274, 1280, 1292, 1310, 1322, 1330, 1338, 1341, 1352, 1362, 1382, 1397, 1423, 1435, 1461, 1470, 1473, 1474, 1483, 1501, 1521, 3034, 3039, 3040, 3044, 3047, 3058, 3059, 3069, 3074, 3078, 3092, 3111, 3116, 3127, 3131, 3135, 3153, 3160, 3183, 3546
Zero-point energy: 199.8 kcal/mol
Entropy at 298.15 K (vibrations below 60 cm^-1 counted as 60): 605.5 J/(mol K)
Rotational constants (GHz): 0.416, 0.209, 0.159

## CS(=O)(=O)[C@@H](N[C@H]1CCSCS1)[C@@H]1[C@@H](F)[C@H]2CC[C@H]21, C12H20FNO2S3

Harmonic vibrations (cm^-1): 33, 33, 37, 47, 66, 84, 92, 122, 168, 180, 193, 199, 206, 224, 238, 260, 266, 308, 332, 343, 370, 382, 414, 435, 471, 519, 529, 543, 579, 627, 638, 680, 697, 703, 726, 749, 772, 804, 809, 833, 854, 879, 895, 938, 957, 962, 965, 971, 988, 1022, 1028, 1056, 1080, 1088, 1100, 1117, 1138, 1139, 1156, 1160, 1171, 1180, 1184, 1200, 1214, 1222, 1223, 1235, 1252, 1264, 1283, 1294, 1307, 1315, 1321, 1328, 1337, 1344, 1345, 1363, 1374, 1404, 1419, 1435, 1457, 1468, 1470, 1474, 1486, 1504, 1514, 2993, 3028, 3039, 3050, 3051, 3060, 3064, 3067, 3073, 3079, 3089, 3110, 3115, 3127, 3132, 3142, 3151, 3170, 3185, 3512
Zero-point energy: 199.9 kcal/mol
Entropy at 298.15 K (vibrations below 60 cm^-1 counted as 60): 606.4 J/(mol K)
Rotational constants (GHz): 0.461, 0.183, 0.148

## Cn1cnc(NO)c1C#C[C@@H]1C[C@@H]1P(C)C, C11H16N3OP

Harmonic vibrations (cm^-1): 27, 55, 63, 82, 88, 101, 108, 133, 167, 173, 200, 206, 222, 246, 263, 276, 288, 356, 370, 395, 404, 484, 500, 535, 545, 577, 628, 637, 657, 698, 731, 732, 796, 816, 822, 831, 851, 881, 895, 905, 928, 970, 994, 1034, 1036, 1071, 1072, 1108, 1117, 1135, 1157, 1204, 1231, 1293, 1314, 1318, 1332, 1336, 1380, 1393, 1416, 1456, 1464, 1466, 1468, 1476, 1480, 1490, 1492, 1501, 1529, 1546, 1632, 2284, 3027, 3030, 3056, 3116, 3118, 3126, 3130, 3139, 3143, 3147, 3155, 3166, 3240, 3256, 3532, 3723
Zero-point energy: 162.9 kcal/mol
Entropy at 298.15 K (vibrations below 60 cm^-1 counted as 60): 565.1 J/(mol K)
Rotational constants (GHz): 0.847, 0.285, 0.230

## C=CCC[C@@H](C(=O)O)C(C)C, C9H16O2

Harmonic vibrations (cm^-1): 38, 56, 61, 74, 103, 127, 164, 226, 233, 264, 282, 309, 359, 415, 430, 446, 506, 632, 646, 660, 747, 795, 855, 882, 934, 934, 946, 966, 977, 1018, 1033, 1059, 1070, 1120, 1140, 1170, 1197, 1202, 1239, 1272, 1300, 1317, 1321, 1345, 1361, 1377, 1390, 1409, 1425, 1428, 1460, 1483, 1492, 1498, 1504, 1512, 1522, 1695, 1808, 3022, 3029, 3031, 3038, 3041, 3056, 3068, 3101, 3104, 3107, 3115, 3126, 3140, 3148, 3236, 3757
Zero-point energy: 149.2 kcal/mol
Entropy at 298.15 K (vibrations below 60 cm^-1 counted as 60): 478.2 J/(mol K)
Rotational constants (GHz): 1.485, 0.638, 0.502